Computed conformers (isolated molecules, atoms numbered as in the SMILES, hydrogens last, machine-learned potential, ±0.004 eV)

**CCOc1ccc(C(=O)[C@H]2CCCO2)cc1**

| conformer | shape | energy above the lowest (eV) |
| --- | --- | --- |
| 1 | C1-C2-O3-C4 180°; C2-O3-C4-C5 179°; C6-C7-C8-O9 -1°; C7-C8-C10-C11 -176° | 0.000 |
| 2 | C1-C2-O3-C4 -179°; C2-O3-C4-C5 179°; C6-C7-C8-O9 179°; C7-C8-C10-C11 -177° | 0.003 |
| 3 | C1-C2-O3-C4 -179°; C2-O3-C4-C5 0°; C6-C7-C8-O9 -174°; C7-C8-C10-C11 175° | 0.016 |
| 4 | C1-C2-O3-C4 179°; C2-O3-C4-C5 1°; C6-C7-C8-O9 8°; C7-C8-C10-C11 175° | 0.018 |

**COCCC(=O)/C=C(\O)CCl**

| conformer | shape | energy above the lowest (eV) |
| --- | --- | --- |
| 1 | C1-O2-C3-C4 -180°; O2-C3-C4-C5 180°; C3-C4-C5-O6 0°; C4-C5-C7-C8 180°; C7-C8-O9-H20 0°; hydrogen bond O9-H···O6 1.65 Å | 0.000 |
| 2 | C1-O2-C3-C4 -178°; O2-C3-C4-C5 60°; C3-C4-C5-O6 -122°; C4-C5-C7-C8 -180°; C7-C8-O9-H20 0°; hydrogen bond O9-H···O6 1.63 Å | 0.032 |
| 3 | C1-O2-C3-C4 180°; O2-C3-C4-C5 -178°; C3-C4-C5-O6 1°; C4-C5-C7-C8 -179°; C7-C8-O9-H20 1°; hydrogen bond O9-H···O6 1.67 Å | 0.033 |
| 4 | C1-O2-C3-C4 177°; O2-C3-C4-C5 -68°; C3-C4-C5-O6 -92°; C4-C5-C7-C8 -180°; C7-C8-O9-H20 2°; hydrogen bond O9-H···O6 1.66 Å | 0.038 |